Conformers, computed (gas phase, atoms numbered as in the SMILES, hydrogens last, ±0.4 kJ/mol)

**CS[C@H]1CCCC[C@H]1C(C)=O**

conformer: shape | ΔE (kJ/mol)
1: C1-S2-C3-C4 73°; C7-C8-C9-C10 178°; S2 on C3 axial; C9 on C8 equatorial | 0.0
2: C1-S2-C3-C4 163°; C7-C8-C9-C10 -120°; S2 on C3 equatorial; C9 on C8 axial | 3.7
3: C1-S2-C3-C4 66°; C7-C8-C9-C10 -123°; S2 on C3 equatorial; C9 on C8 axial | 5.9
4: C1-S2-C3-C4 -86°; C7-C8-C9-C10 -170°; S2 on C3 axial; C9 on C8 equatorial | 12.1
5: C1-S2-C3-C4 -41°; C7-C8-C9-C10 15°; S2 on C3 axial; C9 on C8 equatorial | 20.5

**CS[C@H]1CCCC[C@@H]1C(C)=O**

1: C1-S2-C3-C4 128°; C7-C8-C9-C10 104°; S2 on C3 equatorial; C9 on C8 equatorial | 0.0
2: C1-S2-C3-C4 -75°; C7-C8-C9-C10 -72°; S2 on C3 equatorial; C9 on C8 equatorial | 2.6
3: C1-S2-C3-C4 72°; C7-C8-C9-C10 -82°; S2 on C3 equatorial; C9 on C8 equatorial | 5.6
4: C1-S2-C3-C4 159°; C7-C8-C9-C10 -56°; S2 on C3 equatorial; C9 on C8 equatorial | 11.5

**CS[C@H]1CCCC[C@H]1C(F)(F)F**

1: C1-S2-C3-C4 144°; C7-C8-C9-F10 175°; S2 on C3 axial; C9 on C8 equatorial | 0.0
2: C1-S2-C3-C4 173°; C7-C8-C9-F10 -160°; S2 on C3 equatorial; C9 on C8 axial | 10.6
3: C1-S2-C3-C4 71°; C7-C8-C9-F10 69°; S2 on C3 equatorial; C9 on C8 axial | 11.4
4: C1-S2-C3-C4 -45°; C7-C8-C9-F10 -164°; S2 on C3 equatorial; C9 on C8 axial | 13.6
5: C1-S2-C3-C4 -57°; C7-C8-C9-F10 51°; S2 on C3 axial; C9 on C8 equatorial | 20.5